# Isomers, calculated (isolated molecules, 298.15 K)

## C10H12O3S (±3 kJ/mol)

isomer,ΔH relative to the lowest isomer listed (kJ/mol)
C=C(C)c1cccc(S(=O)(=O)OC)c1,0
CS(=O)(=O)c1cccc(/C=C/CO)c1,15
CS(=O)(=O)Oc1ccc(C2CC2)cc1,24
C/C(=C\S(C)(=O)=O)Oc1ccccc1,27
CS(=O)(=O)/C=C/OCc1ccccc1,42

## C9H12F4O (±1 kJ/mol)

isomer,ΔH relative to the lowest isomer listed (kJ/mol)
CC(=O)[C@@H]1C[C@@H](F)CC[C@H]1C(F)(F)F,0
CC(=O)[C@@H]1C[C@H](F)CC[C@H]1C(F)(F)F,4
CC(=O)[C@@H]1C[C@@H](F)CC[C@@H]1C(F)(F)F,9
CC(=O)[C@@H]1C[C@H](F)CC[C@@H]1C(F)(F)F,19

## C6H7BrOS (±1.7 kJ/mol)

isomer,ΔH relative to the lowest isomer listed (kJ/mol)
COCc1ccc(Br)s1,0
C#CCCC(=S)OCBr,128

## C5H11NO2 (±0.8 kJ/mol)

isomer,ΔH relative to the lowest isomer listed (kJ/mol)
C/C(CCCO)=N/O,0
C/C(CCCO)=N\O,3

## C9H14O2S (±0.9 kJ/mol)

isomer,ΔH relative to the lowest isomer listed (kJ/mol)
C=CO[C@@H](/C=C/CC(C)=O)SC,0
C=CO[C@@H](/C=C\CC(C)=O)SC,4

## C11H19Cl (±0.9 kJ/mol)

isomer,ΔH relative to the lowest isomer listed (kJ/mol)
ClC[C@H]1CC[C@H](C2CCC2)CC1,0
ClC[C@H]1CC[C@@H](C2CCC2)CC1,1